Dissociation curves, computed (isolated molecules, molecules kept rigid in the shapes that they have in contact, zero with the same shapes far apart, from a machine-learned potential, ±0.4 kJ/mol)

CCC(Br)Br and methanethiol (CS), Br···S

distance (Å): energy (kJ/mol)
3.67: -10
3.87: -16
4.07: -18
4.27: -17
4.47: -15
4.77: -12
5.07: -9
5.57: -5
6.07: -3
7.07: -2
8.07: -1
10.07: 0

CO[SiH2]F and phenol (Oc1ccccc1), O···H

1.47: -5
1.67: -24
1.87: -28
2.07: -26
2.27: -22
2.57: -16
2.87: -11
3.37: -7
3.87: -4
4.87: -2
5.87: -1
7.87: 0

O=C(O)NCF and dimethyl sulfide (CSC), H···S

2.04: -13
2.24: -27
2.44: -30
2.64: -28
2.84: -24
3.14: -19
3.44: -14
3.94: -8
4.44: -5
5.44: -2
6.44: -1
8.44: 0

O=C([SiH3])[C@@H]1CO1 and methanol (CO), Si···O

2.44: -20
2.64: -30
2.84: -33
3.04: -31
3.24: -28
3.54: -22
3.84: -17
4.34: -10
4.84: -6
5.84: -2
6.84: -1
8.84: 0

C=CCC=C=O and 2-pyridone (O=c1cccc[nH]1), O···H

1.63: -14
1.83: -30
2.03: -34
2.23: -32
2.43: -28
2.73: -22
3.03: -16
3.53: -10
4.03: -7
5.03: -3
6.03: -2
8.03: -1

[C-]#[N+]CC and toluene (Cc1ccccc1), N···C

3.00: -11
3.20: -19
3.40: -21
3.60: -20
3.80: -17
4.10: -14
4.40: -10
4.90: -7
5.40: -4
6.40: -2
7.40: -1
9.40: 0